Distorted molecules, calculated positions (Å), relaxed positions (Å), forces (eV/Å, ±0.009) and work on the way back, half of force times distance (eV). Atoms in the order of the SMILES, hydrogens last

OC/C=C/C=C/B(O)O

atom x y z x0 y0 z0 Fx Fy Fz work
O1 3.133 -2.113 -1.814 3.165 -2.101 -1.787 1.312 1.772 -0.161 0.029
C2 3.047 -0.921 -1.005 3.039 -0.922 -0.999 0.044 -0.187 0.227 0.001
C3 1.656 -0.365 -1.035 1.648 -0.382 -1.024 0.274 -0.354 0.016 0.002
C4 0.934 -0.207 0.076 0.896 -0.219 0.073 -1.176 0.425 0.395 0.019
C5 -0.453 0.301 0.044 -0.460 0.298 0.048 -0.457 0.060 0.170 0.002
C6 -1.243 0.464 1.153 -1.222 0.481 1.143 1.187 0.171 -1.350 0.021
B7 -2.658 1.072 1.046 -2.669 1.028 1.074 -0.486 -0.682 1.659 0.041
O8 -3.345 1.198 2.259 -3.352 1.172 2.251 -0.061 0.261 -0.964 0.001
O9 -3.212 1.333 -0.157 -3.192 1.338 -0.153 1.432 -0.331 -0.547 0.012
H10 2.497 -2.695 -1.469 2.508 -2.726 -1.476 -1.211 -1.210 0.591 0.010
H11 3.390 -1.114 0.054 3.352 -1.104 0.033 -0.387 0.177 -1.037 0.019
H12 3.702 -0.173 -1.452 3.736 -0.210 -1.440 0.281 -0.324 -0.045 0.011
H13 1.230 -0.134 -2.018 1.240 -0.136 -1.998 0.174 -0.081 0.362 0.005
H14 1.346 -0.431 1.069 1.309 -0.474 1.045 -0.089 0.004 -0.476 0.007
H15 -0.883 0.546 -0.960 -0.869 0.545 -0.927 0.468 -0.209 0.910 0.018
H16 -0.788 0.227 2.107 -0.795 0.231 2.110 -0.173 0.000 0.106 0.001
H17 -4.256 1.505 2.151 -4.242 1.515 2.169 0.403 -0.097 0.133 0.004
H18 -4.079 1.665 -0.141 -4.092 1.667 -0.142 -1.536 0.602 0.011 0.011

Sum of the work: 0.213 eV. Energy above the relaxed shape: 0.215 eV

C=C[C@@H](S)S/C=C\c1ccc(C(F)(F)F)cc1

atom x y z x0 y0 z0 Fx Fy Fz work
C1 -3.728 1.693 3.168 -3.857 1.691 3.045 -3.838 -7.224 -15.387 1.201
C2 -3.290 2.307 2.124 -3.179 2.311 2.081 4.522 2.196 -4.352 0.349
C3 -3.202 1.752 0.502 -3.179 1.851 0.664 5.915 11.140 3.384 0.894
S4 -3.719 3.237 -0.388 -3.748 3.217 -0.385 -0.303 -1.668 -0.725 0.020
S5 -1.477 1.456 0.027 -1.499 1.404 0.106 -0.615 -2.004 1.597 0.122
C6 -1.284 -0.067 1.055 -1.235 0.004 1.112 5.494 0.495 -3.038 0.066
C7 -0.056 -0.908 0.999 -0.246 -0.904 1.025 -15.930 2.344 9.974 1.648
C8 0.825 -0.903 0.176 0.865 -0.983 0.081 12.991 -2.670 -12.084 0.941
C9 1.259 0.015 -0.873 1.286 0.080 -0.725 -3.628 2.683 5.270 0.428
C10 2.393 -0.154 -1.543 2.348 -0.074 -1.609 -1.174 3.968 -1.371 0.230
C11 3.076 -1.253 -1.499 3.006 -1.292 -1.698 4.872 -3.260 -6.007 0.491
C12 4.181 -1.403 -2.697 4.177 -1.460 -2.619 3.080 -0.006 4.513 0.170
F13 5.474 -1.294 -1.998 5.342 -1.383 -1.959 -1.937 -0.649 -0.833 0.140
F14 4.320 -0.371 -3.520 4.208 -0.526 -3.574 -1.316 -1.293 -0.579 0.190
F15 4.237 -2.651 -3.231 4.162 -2.653 -3.228 -0.612 2.076 -0.201 0.021
C16 2.632 -2.373 -0.927 2.614 -2.359 -0.895 -4.242 3.735 3.603 0.122
C17 1.590 -2.145 -0.007 1.560 -2.199 -0.014 -1.598 -1.895 2.117 0.068
H18 -4.551 0.869 2.798 -4.469 0.824 2.833 2.143 1.399 1.398 0.081
H19 -3.771 1.899 3.998 -3.823 2.040 4.067 -0.240 4.094 15.113 0.816
H20 -2.539 3.168 2.110 -2.567 3.180 2.296 -1.194 -0.866 0.631 0.070
H21 -3.670 0.996 0.614 -3.829 0.988 0.536 -6.502 -9.579 -0.166 0.562
H22 -3.615 2.457 -1.492 -3.529 2.596 -1.552 -0.221 0.902 -0.294 0.062
H23 -1.911 -0.164 1.858 -1.969 -0.111 1.901 -1.720 -0.274 1.684 0.079
H24 -0.349 -1.740 1.660 -0.289 -1.710 1.749 1.177 0.083 -0.231 0.026
H25 0.845 1.052 -0.642 0.807 1.045 -0.658 0.529 -1.208 -1.371 0.005
H26 2.661 0.621 -2.215 2.659 0.756 -2.226 0.473 0.610 -0.353 0.043
H27 2.971 -3.269 -0.835 3.130 -3.306 -0.963 2.788 -5.265 -0.438 0.347
H28 1.218 -3.055 0.705 1.255 -3.029 0.610 1.084 2.134 -1.855 0.136

Sum of the work: 9.326 eV. Energy above the relaxed shape: 8.971 eV

C[C@@H](Br)CCBr

atom x y z x0 y0 z0 Fx Fy Fz work
C1 1.424 -1.355 0.223 1.422 -1.337 0.217 0.689 1.561 -0.821 0.016
C2 0.747 0.003 -0.169 0.725 -0.053 -0.173 -2.249 -4.583 -1.056 0.155
Br3 0.939 0.262 -2.112 0.951 0.229 -2.103 0.031 0.046 0.311 0.001
C4 -0.766 -0.107 0.192 -0.751 -0.067 0.170 1.214 2.564 -0.790 0.069
C5 -1.497 1.208 -0.121 -1.498 1.214 -0.124 -0.098 -0.484 0.769 -0.003
Br6 -0.851 2.690 0.974 -0.823 2.697 0.946 0.105 -0.058 -0.096 0.003
H7 2.489 -1.304 -0.052 2.473 -1.311 -0.054 -0.380 -0.214 0.050 0.004
H8 1.373 -1.462 1.288 1.345 -1.473 1.298 -0.123 -0.091 0.682 0.006
H9 0.965 -2.215 -0.250 0.958 -2.191 -0.274 -0.140 0.088 -0.164 0.004
H10 1.176 0.805 0.276 1.211 0.811 0.273 1.350 2.366 1.246 0.029
H11 -0.839 -0.307 1.235 -0.840 -0.299 1.235 -0.056 -0.209 0.894 -0.001
H12 -1.261 -0.868 -0.350 -1.235 -0.876 -0.384 -0.258 -0.985 -0.666 0.012
H13 -2.539 1.149 0.143 -2.549 1.131 0.131 -0.318 -0.105 0.033 0.002
H14 -1.414 1.512 -1.146 -1.388 1.524 -1.158 0.230 0.104 -0.391 0.006

Sum of the work: 0.302 eV. Energy above the relaxed shape: 0.295 eV

C=C(CO/C=C/C(=O)O)C(F)F

atom x y z x0 y0 z0 Fx Fy Fz work
C1 1.745 0.230 -2.377 1.808 0.218 -2.365 4.617 1.999 -2.348 0.119
C2 0.738 -0.374 -1.947 0.733 -0.437 -1.937 -2.730 -5.470 0.929 0.184
C3 0.184 -0.299 -0.604 0.087 -0.248 -0.601 -1.885 16.310 -7.971 0.495
O4 0.812 0.744 0.084 0.808 0.732 0.127 -0.114 -0.464 3.821 0.085
C5 0.287 0.858 1.493 0.350 1.010 1.353 32.298 12.787 -16.598 3.151
C6 -0.607 0.530 1.954 -0.713 0.472 1.969 -32.013 -13.780 15.154 2.210
C7 -1.048 0.945 3.332 -1.022 0.939 3.324 5.329 3.351 -2.680 0.070
O8 -0.300 1.831 3.794 -0.410 1.761 3.959 -2.928 -1.870 1.640 0.362
O9 -2.159 0.397 3.710 -2.121 0.321 3.813 -0.019 1.094 5.703 0.252
C10 0.019 -1.532 -2.749 0.080 -1.449 -2.819 7.180 4.770 -2.134 0.492
F11 0.053 -2.643 -2.099 0.070 -2.669 -2.213 -0.588 -2.319 0.716 -0.016
F12 -1.090 -0.963 -2.832 -1.226 -1.121 -3.029 -7.241 0.374 -1.046 0.566
H13 2.385 0.815 -1.799 2.300 0.953 -1.748 0.223 1.384 1.286 0.119
H14 2.238 0.111 -3.328 2.211 0.022 -3.348 -0.576 -0.583 -0.576 0.039
H15 0.042 -1.005 -0.150 0.084 -1.192 -0.048 -1.630 -14.128 8.674 1.729
H16 -0.972 0.141 -0.656 -0.951 0.073 -0.728 2.144 -1.254 -0.578 0.086
H17 1.130 1.538 2.029 0.950 1.759 1.849 -2.358 -1.476 -1.277 0.164
H18 -1.468 -0.256 1.747 -1.351 -0.277 1.532 2.029 1.532 -1.148 0.226
H19 -2.100 0.693 4.768 -2.255 0.682 4.697 -1.011 -1.096 -3.560 0.211
H20 0.492 -1.510 -3.833 0.567 -1.550 -3.786 -0.726 -1.160 1.988 0.043

Sum of the work: 10.587 eV. Energy above the relaxed shape: 9.311 eV

C/C=N\O

atom x y z x0 y0 z0 Fx Fy Fz work
C1 0.139 0.771 0.363 0.127 0.926 0.581 -1.680 2.413 9.147 1.194
C2 0.087 -0.678 0.532 0.063 -0.564 0.547 0.702 4.667 4.053 0.288
N3 -0.122 -1.227 -0.506 -0.123 -1.316 -0.466 0.008 -9.681 0.787 0.447
O4 -0.405 -0.527 -1.492 -0.274 -0.572 -1.649 -1.148 -0.916 -9.893 0.722
H5 -0.101 1.222 -0.481 -0.016 1.351 -0.406 -0.234 1.568 -3.786 -0.051
H6 0.935 1.190 0.987 1.091 1.247 0.974 0.486 0.131 -0.886 0.047
H7 -0.774 1.394 1.163 -0.641 1.312 1.251 1.971 -2.028 -2.069 0.123
H8 0.216 -1.146 1.493 0.182 -1.120 1.468 0.235 -0.406 -0.277 -0.006
H9 -0.396 -1.369 -2.287 -0.408 -1.264 -2.300 -0.339 4.253 2.924 0.206

Sum of the work: 2.971 eV. Energy above the relaxed shape: 3.171 eV

C=C[C@@H](CC#N)N/C=C\CC#N

atom x y z x0 y0 z0 Fx Fy Fz work
C1 2.494 0.646 -1.825 2.494 0.646 -1.825 0.037 0.031 -0.018 0.000
C2 1.171 0.791 -1.839 1.171 0.791 -1.839 -0.027 -0.006 -0.023 0.000
C3 0.171 -0.133 -1.206 0.171 -0.133 -1.206 0.038 0.080 0.056 0.000
C4 0.786 -1.367 -0.524 0.786 -1.367 -0.524 0.008 -0.003 0.011 0.000
C5 1.379 -2.303 -1.476 1.379 -2.303 -1.476 0.033 -0.061 -0.055 0.000
N6 1.828 -3.037 -2.249 1.828 -3.037 -2.249 -0.027 0.045 0.047 0.000
N7 -0.622 0.638 -0.256 -0.622 0.638 -0.256 0.360 0.044 -0.545 0.000
C8 -1.806 0.082 0.196 -1.806 0.082 0.196 1.739 0.132 -2.073 0.000
C9 -2.256 0.272 1.393 -2.353 0.229 1.411 -5.581 -2.046 2.259 0.335
C10 -1.711 0.982 2.549 -1.711 0.982 2.549 1.076 0.731 0.463 0.000
C11 -0.316 0.578 2.759 -0.316 0.578 2.759 0.205 0.163 0.238 0.000
N12 0.791 0.256 2.852 0.791 0.256 2.852 0.020 -0.035 -0.018 0.000
H13 3.129 1.378 -2.302 3.129 1.378 -2.302 -0.014 -0.020 0.016 0.000
H14 2.986 -0.198 -1.364 2.986 -0.198 -1.364 0.002 -0.006 0.006 0.000
H15 0.729 1.654 -2.322 0.729 1.654 -2.322 0.008 -0.017 0.006 0.000
H16 -0.518 -0.479 -1.981 -0.518 -0.479 -1.981 -0.013 -0.007 -0.012 0.000
H17 0.000 -1.889 0.023 0.000 -1.889 0.023 0.005 -0.010 0.002 0.000
H18 1.535 -1.060 0.207 1.535 -1.060 0.207 -0.010 -0.001 -0.017 0.000
H19 -0.042 1.057 0.458 -0.042 1.057 0.458 -0.024 -0.038 -0.036 0.000
H20 -2.335 -0.489 -0.556 -2.335 -0.489 -0.556 -0.108 0.020 0.163 0.000
H21 -3.326 -0.202 1.588 -3.326 -0.202 1.588 2.333 1.055 -0.416 0.000
H22 -2.254 0.802 3.474 -2.254 0.802 3.474 -0.115 -0.128 -0.169 0.000
H23 -1.720 2.062 2.382 -1.720 2.062 2.382 0.055 0.080 0.112 0.000

Sum of the work: 0.335 eV. Energy above the relaxed shape: 0.355 eV